Geometry of CO[C@H]1NC(=O)[C@@H]1c1ccco1, C8H9NO3 (calculated, isolated molecules, Å, at the energy minimum):

Rotational constants (GHz): 1.345, 0.788, 0.527

21
C8H9NO3
H 3.2936 0.6094 -0.4830
H -0.1551 -0.2730 -3.1526
H -1.7476 -2.4108 3.0553
C -1.5171 -1.7250 2.2601
H 1.0259 -0.7071 -1.2060
N 2.3199 0.7048 -0.2485
O -1.6784 -0.5594 0.3617
C -2.2687 -1.4936 1.1588
H 0.4465 -0.7589 2.8373
C -0.5183 -0.1927 0.9825
H -1.0943 0.8921 -2.1955
O 0.9690 1.1306 -2.1163
H -0.2740 1.4208 -3.6827
C 1.1225 0.3576 -0.9699
C 1.6918 1.0647 0.9135
C -0.2062 0.7669 -2.8199
C 0.3068 0.8099 0.2850
H -3.2039 -1.8860 0.8057
C -0.3693 -0.8737 2.1457
H -0.2379 1.7304 0.0743
O 2.0947 1.3929 1.9945